Calculated positions (Å), molecules relaxed and distorted. Atoms in the order of the SMILES, hydrogens last

# COCCC(=O)C[C@H](O)C(F)F

Relaxed:
atom  x (Å)  y (Å)  z (Å)
C1    2.35   1.39   -0.88
O2    0.99   1.09   -0.61
C3    0.22   0.95   -1.79
C4    -1.16  0.52   -1.37
C5    -1.10  -0.85  -0.71
O6    -0.51  -1.76  -1.25
C7    -1.75  -1.03  0.64
C8    -0.84  -0.56  1.79
O9    -0.53  0.80   1.73
C10   0.42   -1.41  1.86
F11   1.16   -1.03  2.93
F12   0.08   -2.71  2.04
H13   2.85   1.50   0.08
H14   2.43   2.32   -1.44
H15   2.82   0.58   -1.45
H16   0.67   0.20   -2.44
H17   0.19   1.91   -2.32
H18   -1.80  0.43   -2.26
H19   -1.61  1.26   -0.71
H20   -1.99  -2.08  0.77
H21   -2.67  -0.43  0.69
H22   -1.37  -0.72  2.73
H23   0.07   0.97   0.99
H24   1.05   -1.34  0.97

3.35 eV higher:
atom  x (Å)  y (Å)  z (Å)
C1    2.40   1.36   -0.89
O2    1.00   1.10   -0.60
C3    0.24   1.05   -1.75
C4    -1.24  0.42   -1.31
C5    -1.07  -0.90  -0.71
O6    -0.50  -1.72  -1.23
C7    -1.89  -1.03  0.73
C8    -0.82  -0.45  1.72
O9    -0.57  0.82   1.67
C10   0.44   -1.34  1.74
F11   1.15   -1.07  2.97
F12   0.01   -2.74  2.02
H13   2.84   1.47   0.14
H14   2.37   2.33   -1.45
H15   2.81   0.54   -1.43
H16   0.65   0.18   -2.33
H17   0.34   1.98   -2.19
H18   -1.78  0.45   -2.26
H19   -1.62  1.30   -0.73
H20   -2.06  -1.96  0.67
H21   -2.75  -0.46  0.67
H22   -1.30  -0.81  2.71
H23   0.10   0.94   0.88
H24   1.16   -1.35  1.03

# C1=NOCC1

Relaxed:
atom  x (Å)  y (Å)  z (Å)
C1    0.57   -1.09  -0.31
N2    -0.61  -1.56  -0.20
O3    -1.47  -0.56  0.24
C4    -0.79  0.71   0.13
C5    0.69   0.36   0.10
H6    1.37   -1.74  -0.61
H7    -1.11  1.19   -0.79
H8    -1.09  1.31   0.98
H9    1.18   0.43   1.07
H10   1.25   0.95   -0.62

1.52 eV higher:
atom  x (Å)  y (Å)  z (Å)
C1    0.68   -1.01  -0.25
N2    -0.61  -1.58  -0.22
O3    -1.46  -0.52  0.23
C4    -0.94  0.78   0.17
C5    0.69   0.37   0.13
H6    1.43   -1.69  -0.57
H7    -1.05  1.16   -0.81
H8    -1.05  1.30   1.05
H9    1.20   0.56   1.11
H10   1.30   0.83   -0.51

# CC#CN1C[C@H]1C(C)=O

1.68 eV higher:
atom  x (Å)  y (Å)  z (Å)
C1    -1.38  -2.20  -2.83
C2    -0.80  -1.35  -1.80
C3    -0.14  -0.79  -1.02
N4    0.46   -0.03  -0.15
C5    0.86   -0.72  1.17
C6    -0.20  0.24   1.21
C7    0.07   1.66   1.75
C8    1.26   2.38   1.32
O9    -0.73  2.09   2.63
H10   -2.47  -1.82  -2.94
H11   -1.56  -3.24  -2.70
H12   -0.99  -2.02  -3.79
H13   0.66   -1.72  1.23
H14   1.95   -0.44  1.47
H15   -1.16  -0.08  1.21
H16   0.93   2.74   0.22
H17   2.09   1.85   1.24
H18   1.32   3.32   1.81

Relaxed:
atom  x (Å)  y (Å)  z (Å)
C1    -1.46  -2.13  -2.89
C2    -0.75  -1.39  -1.85
C3    -0.16  -0.77  -1.00
N4    0.54   -0.04  -0.08
C5    0.90   -0.73  1.16
C6    -0.20  0.28   1.16
C7    0.01   1.64   1.75
C8    1.18   2.45   1.25
O9    -0.75  2.03   2.60
H10   -2.48  -1.76  -2.98
H11   -1.50  -3.19  -2.66
H12   -0.97  -2.00  -3.85
H13   0.61   -1.76  1.25
H14   1.87   -0.46  1.55
H15   -1.20  -0.10  1.25
H16   0.99   2.74   0.22
H17   2.10   1.87   1.25
H18   1.28   3.33   1.88

# Cc1ccc(/C=N/CB(O)O)cc1

5.58 eV higher:
atom  x (Å)  y (Å)  z (Å)
C1    1.40   4.08   -1.65
C2    0.78   2.72   -1.18
C3    1.20   1.53   -1.65
C4    0.64   0.48   -0.97
C5    -0.41  0.54   -0.02
C6    -1.03  -0.72  0.73
N7    -0.65  -1.86  0.36
C8    -1.38  -2.98  1.01
B9    -0.31  -3.96  1.57
O10   0.99   -3.93  1.04
O11   -0.60  -5.14  2.40
C12   -0.87  1.70   0.34
C13   -0.20  2.93   -0.12
H14   0.94   4.12   -2.87
H15   2.48   3.90   -1.68
H16   1.07   4.86   -1.16
H17   1.81   1.44   -2.34
H18   0.93   -0.61  -1.26
H19   -1.67  -0.44  1.40
H20   -1.95  -2.54  1.83
H21   -1.91  -3.48  0.35
H22   1.21   -3.13  0.66
H23   0.04   -5.55  2.67
H24   -1.62  1.95   1.23
H25   -0.68  4.02   0.26

Relaxed:
atom  x (Å)  y (Å)  z (Å)
C1    1.35   4.03   -1.78
C2    0.74   2.81   -1.15
C3    1.14   1.53   -1.56
C4    0.58   0.39   -1.00
C5    -0.41  0.50   -0.02
C6    -1.02  -0.68  0.60
N7    -0.69  -1.87  0.30
C8    -1.35  -2.96  1.00
B9    -0.26  -3.98  1.53
O10   1.03   -3.88  1.12
O11   -0.64  -4.97  2.38
C12   -0.82  1.77   0.39
C13   -0.25  2.91   -0.18
H14   1.05   4.12   -2.82
H15   2.44   3.97   -1.76
H16   1.04   4.93   -1.26
H17   1.91   1.43   -2.32
H18   0.89   -0.59  -1.32
H19   -1.80  -0.48  1.35
H20   -2.02  -2.61  1.80
H21   -1.97  -3.50  0.28
H22   1.11   -3.13  0.52
H23   0.10   -5.54  2.61
H24   -1.58  1.87   1.15
H25   -0.57  3.89   0.15

# N#C[C@@H]1C=C[C@H](CO)C=C1

Relaxed:
atom  x (Å)  y (Å)  z (Å)
N1    3.43   1.15   -1.09
C2    2.72   0.45   -0.51
C3    1.81   -0.44  0.24
C4    0.94   -1.22  -0.71
C5    -0.39  -1.22  -0.65
C6    -1.18  -0.42  0.34
C7    -2.14  0.55   -0.39
O8    -1.47  1.45   -1.24
C9    -0.31  0.34   1.29
C10   1.02   0.37   1.24
H11   2.46   -1.13  0.79
H12   1.45   -1.81  -1.46
H13   -0.95  -1.80  -1.36
H14   -1.83  -1.09  0.91
H15   -2.74  1.08   0.36
H16   -2.82  -0.02  -1.02
H17   -0.77  1.88   -0.74
H18   -0.82  0.93   2.05
H19   1.58   0.96   1.94

0.37 eV higher:
atom  x (Å)  y (Å)  z (Å)
N1    3.44   1.12   -1.11
C2    2.73   0.45   -0.50
C3    1.77   -0.44  0.21
C4    0.91   -1.21  -0.71
C5    -0.39  -1.22  -0.64
C6    -1.23  -0.41  0.34
C7    -2.12  0.55   -0.41
O8    -1.52  1.42   -1.25
C9    -0.31  0.32   1.27
C10   1.01   0.35   1.27
H11   2.46   -1.12  0.78
H12   1.45   -1.83  -1.49
H13   -0.97  -1.83  -1.36
H14   -1.81  -1.10  0.92
H15   -2.71  1.10   0.35
H16   -2.84  -0.02  -1.01
H17   -0.78  1.84   -0.74
H18   -0.82  0.92   2.05
H19   1.56   0.97   1.92

# C=CC/C=C\N(C)COC(F)(F)F

Relaxed:
atom  x (Å)  y (Å)  z (Å)
C1    -0.90  2.64   1.15
C2    -0.61  1.60   1.94
C3    0.56   0.67   1.77
C4    1.52   1.03   0.67
C5    1.53   0.67   -0.62
N6    0.62   -0.07  -1.38
C7    1.17   -0.85  -2.48
C8    -0.60  -0.53  -0.85
O9    -0.38  -1.80  -0.14
C10   -1.49  -2.40  0.29
F11   -2.19  -1.64  1.14
F12   -1.17  -3.52  0.91
F13   -2.33  -2.71  -0.71
H14   -1.77  3.25   1.34
H15   -0.28  2.89   0.30
H16   -1.26  1.38   2.78
H17   1.12   0.66   2.71
H18   0.19   -0.34  1.64
H19   2.32   1.70   0.94
H20   2.35   1.02   -1.23
H21   0.37   -1.10  -3.17
H22   1.91   -0.25  -3.01
H23   1.64   -1.77  -2.14
H24   -1.01  0.19   -0.16
H25   -1.29  -0.74  -1.66

0.70 eV higher:
atom  x (Å)  y (Å)  z (Å)
C1    -0.90  2.64   1.15
C2    -0.61  1.60   1.94
C3    0.56   0.67   1.77
C4    1.52   1.03   0.67
C5    1.53   0.67   -0.62
N6    0.62   -0.07  -1.38
C7    1.17   -0.85  -2.48
C8    -0.60  -0.53  -0.85
O9    -0.38  -1.80  -0.14
C10   -1.49  -2.40  0.29
F11   -2.19  -1.64  1.14
F12   -1.17  -3.52  0.91
F13   -2.23  -2.67  -0.59
H14   -1.77  3.25   1.34
H15   -0.28  2.89   0.30
H16   -1.26  1.38   2.78
H17   1.12   0.66   2.71
H18   0.19   -0.34  1.64
H19   2.32   1.70   0.94
H20   2.35   1.02   -1.23
H21   0.37   -1.10  -3.17
H22   1.91   -0.25  -3.01
H23   1.64   -1.77  -2.14
H24   -1.01  0.19   -0.16
H25   -1.29  -0.74  -1.66